Computed deprotonation enthalpies of C=CCCCCC(=O)OC (gas phase, 298.15 K, machine-learned potential, ±0.5 kcal/mol):

ion formed          atom  deprotonation enthalpy (kcal/mol)
C=CCCC[CH-]C(=O)OC  C     370.4